Conformers (computed, gas phase, atoms numbered as in the SMILES, hydrogens last, ±0.1 kcal/mol)

**CC(=O)C[C@@H](c1ccccc1)c1ccncc1**

conformer  shape                                                                     relative energy (kcal/mol)
1          C1-C2-C4-C5 156°; C2-C4-C5-C6 164°; C4-C5-C6-C7 -163°; C4-C5-C12-C13 96°  0.00
2          C1-C2-C4-C5 -118°; C2-C4-C5-C6 63°; C4-C5-C6-C7 78°; C4-C5-C12-C13 -15°   0.00
3          C1-C2-C4-C5 -157°; C2-C4-C5-C6 71°; C4-C5-C6-C7 78°; C4-C5-C12-C13 -19°   0.01
4          C1-C2-C4-C5 45°; C2-C4-C5-C6 56°; C4-C5-C6-C7 21°; C4-C5-C12-C13 -74°     0.78
5          C1-C2-C4-C5 163°; C2-C4-C5-C6 168°; C4-C5-C6-C7 53°; C4-C5-C12-C13 -47°   0.96

**CCOCOC[Si](C)(C)C**

conformer  shape                                                                                         relative energy (kcal/mol)
1          C1-C2-O3-C4 179°; C2-O3-C4-O5 66°; O3-C4-O5-C6 66°; C4-O5-C6-Si7 -174°; O5-C6-Si7-C8 -179°    0.00
2          C1-C2-O3-C4 95°; C2-O3-C4-O5 -70°; O3-C4-O5-C6 -68°; C4-O5-C6-Si7 -178°; O5-C6-Si7-C8 -61°    0.92
3          C1-C2-O3-C4 85°; C2-O3-C4-O5 69°; O3-C4-O5-C6 66°; C4-O5-C6-Si7 -177°; O5-C6-Si7-C8 -179°     1.17
4          C1-C2-O3-C4 -175°; C2-O3-C4-O5 -71°; O3-C4-O5-C6 -84°; C4-O5-C6-Si7 67°; O5-C6-Si7-C8 -79°    1.85
5          C1-C2-O3-C4 -176°; C2-O3-C4-O5 -64°; O3-C4-O5-C6 -67°; C4-O5-C6-Si7 -102°; O5-C6-Si7-C8 -62°  2.03